# Calculated isomers of C12H14S (isolated molecules, 298.15 K, ±0.2 kcal/mol)

isomer: enthalpy above the lowest of these (kcal/mol)
C=CC/C=C/c1cccc(SC)c1: 0.0
C=CC/C=C\c1cccc(SC)c1: 0.5